# Bonds broken and formed (calculated, gas phase, 298.15 K, bond dissociation enthalpies in kJ/mol, machine-learned potential, ±2 kJ/mol)

COCC(CC=O)OC + N (ammonia) -> COC(CN)CC=O + CO (methanol): ΔH 2.7 kJ/mol
  broken: C-O in COCC(CC=O)OC 355.0, N-H in N (ammonia) 448.6
  formed: C-N in COC(CN)CC=O 362.8, O-H in CO (methanol) 438.1